Geometry, calculated (isolated molecules, Å, at the energy minimum):

15
C4H9BrS
H 1.043 1.426 -1.989
H -0.432 -0.629 -1.936
H 0.085 -0.310 2.309
Br -1.814 -1.621 0.407
C 0.304 -0.675 -1.137
S 1.733 0.354 -1.587
H -0.175 1.817 0.122
C -0.963 1.067 0.194
C 0.602 -0.508 1.373
H 0.991 -1.524 1.397
H 0.688 -1.693 -1.096
H 1.437 0.186 1.277
H -1.645 1.186 -0.647
H -1.516 1.237 1.115
C -0.338 -0.314 0.199

Structure: CC(C)(Br)CS

22
C5H10NO5P
O -3.107 -2.095 0.220
O 1.880 -0.990 0.275
H -0.882 -2.901 -0.385
C -2.070 -1.507 0.429
H 0.232 2.454 -0.927
O 2.000 1.504 -0.434
H 1.131 3.078 0.472
C -0.051 1.316 0.857
H 3.789 -0.897 -1.445
C 0.783 2.179 -0.029
H -3.042 0.104 1.378
P 1.975 -0.017 -0.817
H -1.545 -0.397 2.179
O 0.817 -0.164 -1.877
N -0.861 -1.944 -0.071
H 0.383 1.011 1.802
C -2.011 -0.200 1.212
H 0.118 -0.749 -1.539
C -1.229 0.832 0.465
O 3.310 -0.088 -1.642
H 0.004 -1.658 0.381
H -1.623 1.131 -0.502

Structure: NC(=O)C/C=C/COP(=O)(O)O

22
C5H10NO5P
H -2.546 -0.733 -1.966
C 0.741 -0.521 -1.532
H 1.588 -0.215 -2.134
C -1.770 -0.462 -1.255
O 1.885 0.874 0.588
O -2.706 2.071 1.317
H -1.678 -1.252 -0.513
H 1.674 -2.131 -0.479
H -0.558 0.379 -2.881
O -2.261 0.729 -0.609
C -0.479 -0.187 -1.962
H 0.454 1.789 0.399
C 1.866 -0.347 0.678
H 0.191 -1.544 0.286
O -1.103 0.028 1.539
O -0.437 2.208 0.406
N 2.573 -0.991 1.630
H -2.360 2.787 1.854
P -1.557 1.163 0.738
H 2.436 -1.971 1.789
H 2.965 -0.436 2.370
C 1.081 -1.240 -0.264

Structure: NC(=O)C/C=C\COP(=O)(O)O

20
C6H9F3S2
H 0.445 -0.667 0.044
F 1.367 0.835 1.595
C -1.975 -1.920 -0.012
C 1.781 2.099 1.448
H 0.855 -0.748 -1.680
C -1.032 -1.654 -1.152
H 1.288 3.908 0.489
H -0.110 2.903 0.913
H -3.005 -2.140 -0.244
S 0.869 2.295 -1.194
F 1.778 2.657 2.666
S -0.707 1.015 -1.239
F 3.048 2.058 1.032
H -1.446 -1.720 -2.149
C 0.901 2.890 0.515
H -1.822 -1.349 0.892
C -0.933 -2.939 -0.377
C 0.043 -0.624 -0.966
H -0.088 -3.054 0.285
H -1.257 -3.844 -0.866

Structure: FC(F)(F)CSSCC1CC1

23
C7H11NO4
C 1.446 -1.247 -0.598
C 0.969 -0.070 -1.443
H 1.769 0.324 -2.067
H 0.690 -0.122 1.809
H -3.210 -0.442 2.479
O -1.097 -1.735 2.946
O -0.567 0.565 0.325
H -2.485 0.487 1.188
O -1.294 2.479 -1.379
O 0.836 2.822 -2.000
H 2.332 -0.949 -0.031
H 1.742 -2.076 -1.241
H 0.695 -2.452 1.054
H 0.151 -0.385 -2.095
C -0.136 2.177 -1.322
C 0.450 1.034 -0.525
H 1.284 1.432 0.069
C 0.350 -1.683 0.366
N -2.429 -0.229 1.888
C -1.266 -0.877 2.099
H -0.501 -2.085 -0.190
C -0.127 -0.485 1.173
H 0.398 3.519 -2.505

Structure: NC(=O)[C@H]1CCC[C@@H](C(=O)O)O1